Molecules relaxed and distorted, computed positions (Å). Atoms in the order of the SMILES, hydrogens last

**C=C(/C=C\C(=O)O)CC**

10.212 eV higher:
{"atoms": ["C", "C", "C", "C", "C", "O", "O", "C", "C", "H", "H", "H", "H", "H", "H", "H", "H", "H", "H"],
 "positions": [[-1.984, 1.45, -0.526], [-1.038, 0.903, -0.108], [0.129, 1.219, 0.679], [1.107, 0.752, 1.392], [1.276, -0.608, 1.696], [0.723, -1.851, 1.514], [2.426, -1.0, 1.948], [-1.085, -0.735, -0.834], [0.105, -0.927, -1.683], [-1.929, 2.736, -0.226], [-2.997, 1.189, -1.171], [-0.068, 2.323, 0.707], [1.578, 1.276, 1.814], [2.688, -1.815, 2.181], [-1.712, -0.912, -1.455], [-1.064, -1.416, 0.182], [1.088, -0.8, -1.325], [0.106, -1.971, -2.048], [0.232, -0.155, -2.458]]}

Relaxed:
{"atoms": ["C", "C", "C", "C", "C", "O", "O", "C", "C", "H", "H", "H", "H", "H", "H", "H", "H", "H", "H"],
 "positions": [[-2.002, 1.569, -0.585], [-1.022, 0.718, -0.233], [0.009, 1.258, 0.66], [0.992, 0.698, 1.389], [1.296, -0.727, 1.604], [0.542, -1.667, 1.541], [2.594, -0.879, 1.956], [-0.979, -0.673, -0.804], [0.246, -0.904, -1.687], [-2.026, 2.585, -0.216], [-2.806, 1.255, -1.236], [-0.024, 2.34, 0.725], [1.664, 1.364, 1.912], [2.716, -1.824, 2.114], [-1.882, -0.814, -1.399], [-0.989, -1.404, -0.001], [1.173, -0.749, -1.137], [0.253, -1.924, -2.066], [0.246, -0.223, -2.538]]}

**C=C(C)/C(=C/[Si](C)(C)C)C1CC1**

Relaxed:
{"atoms": ["C", "C", "C", "C", "C", "Si", "C", "C", "C", "C", "C", "C", "H", "H", "H", "H", "H", "H", "H", "H", "H", "H", "H", "H", "H", "H", "H", "H", "H", "H", "H", "H"],
 "positions": [[2.684, -1.706, 1.592], [1.621, -1.783, 0.775], [1.279, -3.093, 0.12], [0.79, -0.596, 0.469], [-0.19, -0.657, -0.46], [-1.23, 0.661, -1.282], [-2.901, 0.866, -0.462], [-1.531, -0.002, -3.007], [-0.368, 2.311, -1.44], [1.123, 0.667, 1.198], [0.045, 1.531, 1.787], [0.934, 0.729, 2.691], [3.297, -2.578, 1.778], [2.963, -0.787, 2.082], [1.353, -3.025, -0.965], [0.259, -3.397, 0.357], [1.958, -3.871, 0.46], [-0.343, -1.636, -0.909], [-2.836, 1.307, 0.532], [-3.532, 1.516, -1.072], [-3.407, -0.096, -0.372], [-2.02, -0.977, -2.978], [-2.17, 0.674, -3.578], [-0.594, -0.116, -3.556], [-0.348, 2.866, -0.505], [0.661, 2.179, -1.776], [-0.885, 2.921, -2.184], [1.996, 1.19, 0.826], [-0.974, 1.195, 1.68], [0.18, 2.602, 1.759], [1.676, 1.251, 3.276], [0.507, -0.142, 3.165]]}

5.517 eV higher:
{"atoms": ["C", "C", "C", "C", "C", "Si", "C", "C", "C", "C", "C", "C", "H", "H", "H", "H", "H", "H", "H", "H", "H", "H", "H", "H", "H", "H", "H", "H", "H", "H", "H", "H"],
 "positions": [[2.648, -1.788, 1.476], [1.665, -1.813, 0.766], [1.32, -3.16, 0.084], [0.768, -0.708, 0.556], [-0.138, -0.699, -0.349], [-1.255, 0.766, -1.349], [-2.922, 0.901, -0.497], [-1.566, 0.036, -2.969], [-0.395, 2.292, -1.414], [1.118, 0.717, 1.261], [-0.079, 1.563, 1.754], [0.786, 0.747, 2.737], [3.48, -2.445, 1.799], [2.918, -0.923, 2.093], [1.152, -2.999, -0.963], [0.321, -3.395, 0.334], [1.97, -3.85, 0.451], [-0.409, -1.637, -0.888], [-2.771, 1.31, 0.492], [-3.538, 1.527, -1.046], [-3.462, -0.191, -0.522], [-1.972, -0.904, -3.038], [-2.231, 0.59, -3.58], [-0.6, -0.253, -3.624], [-0.28, 2.922, -0.53], [0.609, 2.137, -1.831], [-0.978, 2.885, -2.318], [1.999, 1.209, 0.802], [-0.857, 1.243, 1.739], [0.226, 2.613, 1.749], [1.725, 1.269, 3.166], [0.509, -0.198, 3.13]]}

**Cc1ccc([C@@H]2C[C@H]2c2ccncc2)cc1**

Relaxed:
{"atoms": ["C", "C", "C", "C", "C", "C", "C", "C", "C", "C", "C", "N", "C", "C", "C", "C", "H", "H", "H", "H", "H", "H", "H", "H", "H", "H", "H", "H", "H", "H", "H"],
 "positions": [[1.539, -3.662, -3.476], [1.115, -2.489, -2.638], [2.028, -1.806, -1.837], [1.644, -0.703, -1.086], [0.327, -0.244, -1.11], [-0.129, 0.919, -0.312], [0.808, 2.007, 0.113], [0.284, 1.05, 1.148], [-0.708, 1.487, 2.151], [-1.642, 2.492, 1.9], [-2.555, 2.836, 2.887], [-2.607, 2.262, 4.093], [-1.711, 1.302, 4.328], [-0.758, 0.885, 3.407], [-0.59, -0.93, -1.908], [-0.202, -2.033, -2.658], [0.768, -4.43, -3.492], [2.455, -4.107, -3.092], [1.723, -3.358, -4.507], [3.057, -2.143, -1.8], [2.384, -0.2, -0.475], [-1.148, 1.224, -0.511], [0.431, 3.018, 0.139], [1.845, 1.913, -0.174], [0.975, 0.292, 1.49], [-1.671, 3.01, 0.951], [-3.284, 3.614, 2.7], [-1.757, 0.839, 5.306], [-0.063, 0.098, 3.667], [-1.618, -0.596, -1.939], [-0.935, -2.549, -3.266]]}

2.643 eV higher:
{"atoms": ["C", "C", "C", "C", "C", "C", "C", "C", "C", "C", "C", "N", "C", "C", "C", "C", "H", "H", "H", "H", "H", "H", "H", "H", "H", "H", "H", "H", "H", "H", "H"],
 "positions": [[1.627, -3.705, -3.508], [1.102, -2.332, -2.597], [2.048, -1.767, -1.809], [1.72, -0.633, -1.045], [0.325, -0.283, -1.032], [-0.15, 1.034, -0.241], [0.86, 2.05, 0.065], [0.276, 1.049, 1.156], [-0.699, 1.496, 2.189], [-1.686, 2.509, 1.91], [-2.605, 2.797, 2.902], [-2.589, 2.228, 4.14], [-1.699, 1.334, 4.367], [-0.75, 0.928, 3.388], [-0.6, -0.945, -1.914], [-0.137, -2.01, -2.695], [0.757, -4.416, -3.538], [2.48, -4.152, -3.054], [1.719, -3.312, -4.491], [3.054, -2.152, -1.864], [2.33, -0.145, -0.496], [-1.152, 1.248, -0.516], [0.415, 3.083, 0.101], [1.847, 1.949, -0.127], [1.032, 0.318, 1.479], [-1.641, 3.09, 1.003], [-3.272, 3.643, 2.709], [-1.788, 0.821, 5.325], [-0.001, 0.089, 3.689], [-1.577, -0.596, -1.887], [-0.929, -2.578, -3.317]]}

**CC#C[C@@H](O)/C=C/N(C)C**

3.133 eV higher:
{"atoms": ["C", "C", "C", "C", "O", "C", "C", "N", "C", "C", "H", "H", "H", "H", "H", "H", "H", "H", "H", "H", "H", "H", "H"],
 "positions": [[4.0, 0.417, -0.896], [2.722, -0.306, -0.941], [1.703, -0.958, -1.01], [0.364, -1.65, -1.314], [0.671, -2.921, -0.824], [-0.673, -1.001, -0.46], [-0.608, 0.123, 0.35], [-1.658, 0.645, 0.986], [-2.978, 0.104, 0.871], [-1.6, 2.021, 1.327], [4.362, 0.79, -1.71], [3.842, 1.308, -0.101], [4.716, -0.149, -0.285], [0.222, -1.628, -2.261], [0.761, -3.016, 0.143], [-1.643, -1.52, -0.765], [0.279, 0.516, 0.423], [-3.522, 0.589, 1.467], [-2.969, -0.967, 0.954], [-3.311, 0.374, -0.163], [-2.234, 2.394, 2.023], [-1.852, 2.584, 0.301], [-0.518, 2.295, 1.544]]}

Relaxed:
{"atoms": ["C", "C", "C", "C", "O", "C", "C", "N", "C", "C", "H", "H", "H", "H", "H", "H", "H", "H", "H", "H", "H", "H", "H"],
 "positions": [[3.985, 0.468, -0.802], [2.725, -0.258, -0.936], [1.69, -0.865, -1.063], [0.446, -1.635, -1.207], [0.627, -2.988, -0.776], [-0.729, -1.005, -0.518], [-0.63, 0.044, 0.314], [-1.64, 0.597, 1.075], [-2.981, 0.125, 0.826], [-1.54, 2.024, 1.304], [4.381, 0.733, -1.78], [3.847, 1.384, -0.231], [4.726, -0.143, -0.291], [0.229, -1.732, -2.271], [0.74, -2.958, 0.178], [-1.673, -1.503, -0.695], [0.334, 0.521, 0.447], [-3.66, 0.594, 1.535], [-3.028, -0.953, 0.966], [-3.317, 0.357, -0.194], [-2.167, 2.302, 2.15], [-1.853, 2.61, 0.431], [-0.51, 2.281, 1.54]]}